**Calculated deprotonation enthalpies (gas phase, 298.15 K, ±0.6 kcal/mol)**

COC(=O)c1cc(Cc2ccccc2)[nH]n1:

ion formed: atom | deprotonation enthalpy (kcal/mol)
- COC(=O)c1cc(Cc2ccccc2)[n-]n1: N | 340.5

COC(=O)c1cncc(C(=O)O)c1:

- COC(=O)c1cncc(C(=O)[O-])c1: O | 331.6